# Calculated bond lengths and angles (gas phase, atoms numbered as in the SMILES, hydrogens last)

## CC(=O)n1cc(OC(F)(F)F)cn1

| bond | length (Å) |
| --- | --- |
| C1-C2 | 1.496 |
| C2=O3 | 1.204 |
| C2-N4 | 1.413 |
| N4:C5 | 1.369 |
| C5:C6 | 1.365 |
| C6-O7 | 1.374 |
| O7-C8 | 1.351 |
| C8-F9 | 1.316 |
| C8-F10 | 1.331 |
| C8-F11 | 1.332 |
| C6:C12 | 1.413 |
| C12:N13 | 1.318 |
| N13:N4 | 1.353 |
| C1-H14 | 1.087 |
| C1-H15 | 1.084 |
| C1-H16 | 1.087 |
| C5-H17 | 1.073 |
| C12-H18 | 1.076 |

| angle | value (degrees) |
| --- | --- |
| C1-C2-O3 | 125.7 |
| C1-C2-N4 | 115.3 |
| O3-C2-N4 | 119.0 |
| C2-N4-C5 | 125.2 |
| C2-N4-N13 | 121.8 |
| C5-N4-N13 | 113.0 |
| N4-C5-C6 | 104.8 |
| C5-C6-O7 | 131.5 |
| C5-C6-C12 | 106.6 |
| O7-C6-C12 | 121.9 |
| C6-O7-C8 | 117.5 |
| O7-C8-F9 | 107.5 |
| O7-C8-F10 | 112.2 |
| O7-C8-F11 | 112.2 |

## NC(=O)[P@H]CS

| bond | length (Å) |
| --- | --- |
| N1-C2 | 1.354 |
| C2=O3 | 1.218 |
| C2-P4 | 1.863 |
| P4-C5 | 1.839 |
| C5-S6 | 1.810 |
| N1-H7 | 1.005 |
| N1-H8 | 1.002 |
| P4-H9 | 1.413 |
| C5-H10 | 1.088 |
| C5-H11 | 1.089 |
| S6-H12 | 1.338 |

| angle | value (degrees) |
| --- | --- |
| N1-C2-O3 | 122.8 |
| N1-C2-P4 | 116.2 |
| O3-C2-P4 | 120.9 |
| C2-P4-C5 | 97.7 |
| P4-C5-S6 | 118.3 |

## CC(C)C[C@](N)(O)C(=O)O

| bond | length (Å) |
| --- | --- |
| C1-C2 | 1.524 |
| C2-C3 | 1.526 |
| C2-C4 | 1.529 |
| C4-C5 | 1.536 |
| C5-N6 | 1.444 |
| C5-O7 | 1.410 |
| C5-C8 | 1.538 |
| C8=O9 | 1.202 |
| C8-O10 | 1.331 |
| C1-H11 | 1.090 |
| C1-H12 | 1.091 |
| C1-H13 | 1.087 |
| C2-H14 | 1.095 |
| C3-H15 | 1.089 |
| C3-H16 | 1.090 |
| C3-H17 | 1.091 |
| C4-H18 | 1.093 |
| C4-H19 | 1.092 |
| N6-H20 | 1.010 |
| N6-H21 | 1.013 |
| O7-H22 | 0.966 |
| O10-H23 | 0.974 |

| angle | value (degrees) |
| --- | --- |
| C1-C2-C3 | 110.2 |
| C1-C2-C4 | 113.6 |
| C3-C2-C4 | 108.5 |
| C2-C4-C5 | 117.1 |
| C4-C5-N6 | 110.6 |
| C4-C5-O7 | 112.1 |
| C4-C5-C8 | 106.7 |
| N6-C5-O7 | 111.6 |
| N6-C5-C8 | 108.1 |
| O7-C5-C8 | 107.5 |
| C5-C8-O9 | 121.6 |
| C5-C8-O10 | 115.0 |
| O9-C8-O10 | 123.4 |

## C=C[C@H]([SiH3])N/C=C\C1CC1

| bond | length (Å) |
| --- | --- |
| C1=C2 | 1.333 |
| C2-C3 | 1.503 |
| C3-Si4 | 1.892 |
| C3-N5 | 1.453 |
| N5-C6 | 1.390 |
| C6=C7 | 1.340 |
| C7-C8 | 1.483 |
| C8-C9 | 1.498 |
| C9-C10 | 1.502 |
| C10-C8 | 1.517 |
| C1-H11 | 1.080 |
| C1-H12 | 1.081 |
| C2-H13 | 1.085 |
| C3-H14 | 1.096 |
| Si4-H15 | 1.477 |
| Si4-H16 | 1.474 |
| Si4-H17 | 1.477 |
| N5-H18 | 1.010 |
| C6-H19 | 1.082 |
| C7-H20 | 1.081 |
| C8-H21 | 1.085 |
| C9-H22 | 1.080 |
| C9-H23 | 1.079 |
| C10-H24 | 1.080 |
| C10-H25 | 1.080 |

| angle | value (degrees) |
| --- | --- |
| C1-C2-C3 | 125.0 |
| C2-C3-Si4 | 111.4 |
| C2-C3-N5 | 115.8 |
| Si4-C3-N5 | 107.2 |
| C3-N5-C6 | 118.9 |
| N5-C6-C7 | 124.2 |
| C6-C7-C8 | 121.9 |
| C7-C8-C9 | 120.0 |
| C7-C8-C10 | 119.9 |
| C9-C8-C10 | 59.8 |
| C8-C9-C10 | 60.8 |
| C9-C10-C8 | 59.5 |

## C#CC[C@H]1C[C@H]1/C=C\CN

| bond | length (Å) |
| --- | --- |
| C1#C2 | 1.206 |
| C2-C3 | 1.464 |
| C3-C4 | 1.510 |
| C4-C5 | 1.497 |
| C5-C6 | 1.506 |
| C6-C7 | 1.486 |
| C7=C8 | 1.337 |
| C8-C9 | 1.500 |
| C9-N10 | 1.465 |
| C6-C4 | 1.515 |
| C1-H11 | 1.062 |
| C3-H12 | 1.091 |
| C3-H13 | 1.091 |
| C4-H14 | 1.081 |
| C5-H15 | 1.079 |
| C5-H16 | 1.082 |
| C6-H17 | 1.081 |
| C7-H18 | 1.085 |
| C8-H19 | 1.086 |
| C9-H20 | 1.089 |
| C9-H21 | 1.092 |
| N10-H22 | 1.012 |
| N10-H23 | 1.013 |

| angle | value (degrees) |
| --- | --- |
| C1-C2-C3 | 177.6 |
| C2-C3-C4 | 111.7 |
| C3-C4-C5 | 120.3 |
| C3-C4-C6 | 120.1 |
| C5-C4-C6 | 60.0 |
| C4-C5-C6 | 60.6 |
| C5-C6-C7 | 119.0 |
| C5-C6-C4 | 59.4 |
| C7-C6-C4 | 120.6 |
| C6-C7-C8 | 124.9 |
| C7-C8-C9 | 125.9 |
| C8-C9-N10 | 113.7 |